**Effects of one substituent, computed (isolated molecules, 298.15 K, from a machine-learned potential, ±0.5 kcal/mol)**

**Bond dissociation enthalpy**

substituent: molecule, product, bond dissociation enthalpy (kcal/mol)
H: CN(C)C(C)(O)O, CN(C)[C](O)O + [CH3], 87.3
oxiranyl: CN(C)C(O)(O)CC1CO1, CN(C)[C](O)O + [CH2]C1CO1, 86.6
methoxycarbonyl: COC(=O)CC(O)(O)N(C)C, [CH2]C(=O)OC + CN(C)[C](O)O, 85.6
2-oxopropyl: CC(=O)CCC(O)(O)N(C)C, [CH2]CC(C)=O + CN(C)[C](O)O, 89.2
hydroxy: CN(C)C(O)(O)CO, CN(C)[C](O)O + [CH2]O, 85.7
dimethylphosphino: CN(C)C(O)(O)CP(C)C, CN(C)[C](O)O + [CH2]P(C)C, 83.4
acetoxy: CC(=O)OCC(O)(O)N(C)C, [CH2]OC(C)=O + CN(C)[C](O)O, 87.3
chloro: CN(C)C(O)(O)CCl, CN(C)[C](O)O + [CH2]Cl, 84.8
dihydroxyboryl: CN(C)C(O)(O)CB(O)O, CN(C)[C](O)O + [CH2]B(O)O, 86.0

**Deprotonation enthalpy**

substituent: molecule, product, deprotonation enthalpy (kcal/mol)
formyl: NC(=O)c1cccc(C(=O)CC=O)c1, NC(=O)c1cccc(C(=O)[CH-]C=O)c1, 329.4
acetyl: CC(=O)CC(=O)c1cccc(C(N)=O)c1, CC(=O)[CH-]C(=O)c1cccc(C(N)=O)c1, 333.4
acetoxy: CC(=O)OCC(=O)c1cccc(C(N)=O)c1, CC(=O)O[CH-]C(=O)c1cccc(C(N)=O)c1, 350.0
cyano: N#CCC(=O)c1cccc(C(N)=O)c1, N#C[CH-]C(=O)c1cccc(C(N)=O)c1, 326.2
methoxy: COCC(=O)c1cccc(C(N)=O)c1, CO[CH-]C(=O)c1cccc(C(N)=O)c1, 351.5
H: CC(=O)c1cccc(C(N)=O)c1, [CH2-]C(=O)c1cccc(C(N)=O)c1, 355.9
cyclopropyl: NC(=O)c1cccc(C(=O)CC2CC2)c1, NC(=O)c1cccc(C(=O)[CH-]C2CC2)c1, 352.0
vinyl: C=CCC(=O)c1cccc(C(N)=O)c1, C=C[CH-]C(=O)c1cccc(C(N)=O)c1, 341.2
ethyl: CCCC(=O)c1cccc(C(N)=O)c1, CC[CH-]C(=O)c1cccc(C(N)=O)c1, 353.7
aminomethyl: NCCC(=O)c1cccc(C(N)=O)c1, NC[CH-]C(=O)c1cccc(C(N)=O)c1, 350.0
methyl: CCC(=O)c1cccc(C(N)=O)c1, C[CH-]C(=O)c1cccc(C(N)=O)c1, 355.1
carboxy: NC(=O)c1cccc(C(=O)CC(=O)O)c1, NC(=O)c1cccc(C(=O)[CH-]C(=O)O)c1, 321.3

**Proton affinity**

substituent: molecule, product, proton affinity (kcal/mol)
H: CS(=O)(=O)c1ccccn1, CS(=O)(=O)c1cccc[nH+]1, 214.9
benzyl: CS(=O)(=O)c1ncccc1Cc1ccccc1, CS(=O)(=O)c1[nH+]cccc1Cc1ccccc1, 221.8
acetamido: CC(=O)Nc1cccnc1S(C)(=O)=O, CC(=O)Nc1ccc[nH+]c1S(C)(=O)=O, 217.7
amino: CS(=O)(=O)c1ncccc1N, CS(=O)(=O)c1[nH+]cccc1N, 221.9
methoxycarbonyl: COC(=O)c1cccnc1S(C)(=O)=O, COC(=O)c1ccc[nH+]c1S(C)(=O)=O, 218.1
aminomethyl: CS(=O)(=O)c1ncccc1CN, CS(=O)(=O)c1[nH+]cccc1CN, 220.4
vinyl: C=Cc1cccnc1S(C)(=O)=O, C=Cc1ccc[nH+]c1S(C)(=O)=O, 219.4
hydroxy: CS(=O)(=O)c1ncccc1O, CS(=O)(=O)c1[nH+]cccc1O, 213.7
phenyl: CS(=O)(=O)c1ncccc1-c1ccccc1, CS(=O)(=O)c1[nH+]cccc1-c1ccccc1, 222.2
formyl: CS(=O)(=O)c1ncccc1C=O, CS(=O)(=O)c1[nH+]cccc1C=O, 210.8
nitro: CS(=O)(=O)c1ncccc1[N+](=O)[O-], CS(=O)(=O)c1[nH+]cccc1[N+](=O)[O-], 209.1
tert-butyl: CC(C)(C)c1cccnc1S(C)(=O)=O, CC(C)(C)c1ccc[nH+]c1S(C)(=O)=O, 220.8